# Acidities (calculated, gas phase, 298.15 K, machine-learned potential, ±2 kJ/mol)

## C#Cc1ccc2cc(S(C)(=O)=O)oc2c1

| ion formed | atom | deprotonation enthalpy (kJ/mol) |
| --- | --- | --- |
| C#Cc1ccc2cc(S([CH2-])(=O)=O)oc2c1 | C | 1481 |
| [C-]#Cc1ccc2cc(S(C)(=O)=O)oc2c1 | C | 1516 |

## CC(=O)C1CN1C(=O)O

| ion formed | atom | deprotonation enthalpy (kJ/mol) |
| --- | --- | --- |
| CC(=O)C1CN1C(=O)[O-] | O | 1393 |
| [CH2-]C(=O)C1CN1C(=O)O | C | 1483 |
| CC(=O)[C-]1CN1C(=O)O | C | 1502 |

## Nc1ccc(C(F)(F)F)o1

| ion formed | atom | deprotonation enthalpy (kJ/mol) |
| --- | --- | --- |
| [NH-]c1ccc(C(F)(F)F)o1 | N | 1464 |

## CC(=O)OC(CC1CC1)C(=O)NCC(C)C

| ion formed | atom | deprotonation enthalpy (kJ/mol) |
| --- | --- | --- |
| CC(=O)OC(CC1CC1)C(=O)[N-]CC(C)C | N | 1484 |
| [CH2-]C(=O)OC(CC1CC1)C(=O)NCC(C)C | C | 1510 |
| CC(=O)O[C-](CC1CC1)C(=O)NCC(C)C | C | 1559 |

## CC(=O)C1CC(CO)C(=O)O1

| ion formed | atom | deprotonation enthalpy (kJ/mol) |
| --- | --- | --- |
| [CH2-]C(=O)C1CC(CO)C(=O)O1 | C | 1473 |
| CC(=O)[C-]1CC(CO)C(=O)O1 | C | 1477 |
| CC(=O)C1C[C-](CO)C(=O)O1 | C | 1478 |
| CC(=O)C1CC(C[O-])C(=O)O1 | O | 1487 |

## C=Cc1cccc(S)c1C=C

| ion formed | atom | deprotonation enthalpy (kJ/mol) |
| --- | --- | --- |
| C=Cc1cccc([S-])c1C=C | S | 1406 |

## CNC1CC(P(C)C)CC(CN)Cc2nnsc21

| ion formed | atom | deprotonation enthalpy (kJ/mol) |
| --- | --- | --- |
| C[N-]C1CC(P(C)C)CC(CN)Cc2nnsc21 | N | 1543 |
| CNC1CC(P(C)C)CC(C[NH-])Cc2nnsc21 | N | 1611 |

## Sc1cccc(C2CC2)n1

| ion formed | atom | deprotonation enthalpy (kJ/mol) |
| --- | --- | --- |
| [S-]c1cccc(C2CC2)n1 | S | 1421 |

## COP(=O)(O)OCc1ccncc1

| ion formed | atom | deprotonation enthalpy (kJ/mol) |
| --- | --- | --- |
| COP(=O)([O-])OCc1ccncc1 | O | 1351 |

## CC(=O)c1cc[nH]n1

| ion formed | atom | deprotonation enthalpy (kJ/mol) |
| --- | --- | --- |
| [CH2-]C(=O)c1cc[nH]n1 | C | 1541 |